**Calculated vibrations (gas phase, harmonic)**

**Cc1cccc(/C=C/CS)c1, C10H12S**

Vibrational wavenumbers, cm⁻¹: 23, 30, 61, 103, 127, 210, 238, 258, 302, 308, 372, 442, 464, 528, 556, 614, 696, 713, 747, 788, 812, 850, 895, 922, 951, 986, 993, 1008, 1015, 1032, 1065, 1091, 1118, 1184, 1186, 1196, 1268, 1272, 1308, 1328, 1349, 1359, 1418, 1465, 1478, 1497, 1505, 1526, 1630, 1656, 1701, 2705, 3040, 3059, 3106, 3117, 3128, 3134, 3166, 3173, 3177, 3179, 3201
Zero-point energy: 5.135 eV
Entropy at 298.15 K (vibrations below 60 cm^-1 counted as 60): 451.1 J/(mol K)
Rotational constants (GHz): 2.131, 0.377, 0.331

**Cc1cccc(/C=C\CS)c1, C10H12S**

Vibrational wavenumbers, cm⁻¹: 26, 35, 61, 127, 142, 211, 215, 266, 294, 370, 426, 464, 471, 528, 564, 657, 692, 716, 744, 766, 816, 842, 907, 928, 932, 992, 996, 1007, 1015, 1019, 1054, 1066, 1115, 1176, 1189, 1198, 1262, 1276, 1278, 1320, 1346, 1418, 1438, 1460, 1490, 1497, 1505, 1526, 1629, 1654, 1690, 2705, 3039, 3069, 3106, 3128, 3135, 3148, 3172, 3174, 3177, 3179, 3199
Zero-point energy: 5.148 eV
Entropy at 298.15 K (vibrations below 60 cm^-1 counted as 60): 445.0 J/(mol K)
Rotational constants (GHz): 1.565, 0.570, 0.434

**C=C(/C=C/CC#N)c1ccc(OC)cc1, C13H13NO**

Vibrational wavenumbers, cm⁻¹: 29, 39, 65, 89, 110, 134, 164, 185, 212, 246, 279, 289, 322, 357, 370, 424, 460, 496, 524, 576, 596, 649, 651, 708, 719, 756, 822, 827, 830, 854, 882, 920, 955, 967, 983, 997, 1005, 1030, 1048, 1080, 1126, 1147, 1183, 1195, 1213, 1240, 1279, 1284, 1322, 1334, 1342, 1358, 1380, 1437, 1452, 1473, 1480, 1507, 1518, 1554, 1619, 1648, 1664, 1703, 2302, 3023, 3047, 3082, 3091, 3148, 3154, 3159, 3177, 3185, 3186, 3207, 3220, 3243
Zero-point energy: 6.158 eV
Entropy at 298.15 K (vibrations below 60 cm^-1 counted as 60): 503.2 J/(mol K)
Rotational constants (GHz): 1.526, 0.246, 0.224

**C=C[C@@H]1[C@@H](OCC)N(CN)[C@@]1(C)C(C)C, C12H24N2O**

Vibrational wavenumbers, cm⁻¹: 45, 61, 67, 69, 79, 100, 140, 144, 191, 214, 230, 235, 237, 268, 286, 290, 298, 302, 318, 336, 346, 387, 428, 452, 469, 479, 570, 617, 627, 703, 783, 817, 853, 877, 882, 920, 930, 938, 944, 955, 969, 978, 1003, 1022, 1036, 1064, 1078, 1102, 1112, 1120, 1148, 1158, 1176, 1191, 1211, 1214, 1234, 1239, 1258, 1289, 1317, 1324, 1327, 1350, 1352, 1378, 1393, 1400, 1402, 1403, 1413, 1419, 1421, 1434, 1471, 1492, 1492, 1496, 1501, 1508, 1511, 1514, 1518, 1522, 1529, 1678, 1688, 2982, 2983, 3019, 3031, 3033, 3039, 3043, 3045, 3080, 3086, 3092, 3101, 3106, 3110, 3114, 3117, 3119, 3124, 3129, 3138, 3149, 3234, 3494, 3575
Zero-point energy: 9.589 eV
Entropy at 298.15 K (vibrations below 60 cm^-1 counted as 60): 561.3 J/(mol K)
Rotational constants (GHz): 0.611, 0.548, 0.387